**Geometry, calculated (gas phase, Å, at the energy minimum)**

18
C4H9N3O2
C -0.35 0.06 -1.61
H -1.87 -0.36 -0.14
H -1.71 1.36 -0.56
C 1.42 -0.80 -0.27
H 0.93 -1.43 -2.15
H 0.13 -1.33 1.37
H 1.38 -0.14 1.78
N 0.45 -1.12 -1.31
N -0.24 0.65 0.73
O -1.88 1.80 1.71
C -1.16 0.44 -0.39
H 2.06 0.05 -0.54
C 0.68 -0.46 1.01
H -1.04 -0.17 -2.42
H 0.26 0.92 -1.91
N -0.84 1.17 1.87
O -0.27 1.01 2.93
H 2.05 -1.67 -0.09
SMILES: O=[N+]([O-])N1CCNCC1

35
C13H13BN4O4
H 5.69 -2.79 -4.04
H -4.15 1.43 -2.62
H -0.15 1.21 3.95
B -2.56 1.76 2.97
H 1.38 -0.40 -1.38
C -1.44 0.60 0.88
O -2.32 2.21 4.24
N 5.14 -2.61 -2.07
C 0.84 -0.20 1.05
H 4.39 -2.30 -0.17
C -0.33 -0.03 0.32
H -4.46 2.34 2.88
H -0.43 -0.41 -0.69
H -4.78 1.49 -0.95
N -2.61 0.77 0.14
C -0.20 0.86 2.93
C 0.91 0.25 2.37
C -4.21 0.90 -1.67
C -2.80 0.60 -1.21
H -3.06 2.62 4.69
H -3.39 1.15 0.65
C 3.12 -1.42 -1.68
C 3.03 -1.25 -3.07
N 2.11 -0.88 -0.89
H -4.72 -0.04 -1.84
N 3.93 -1.73 -3.91
C 4.23 -2.13 -1.22
C 4.95 -2.39 -3.37
O -3.79 1.90 2.36
O -1.94 0.22 -1.98
C -1.39 1.06 2.22
H 1.82 0.10 2.93
H 2.18 -0.72 -3.49
O 2.94 -1.31 1.19
C 2.06 -0.85 0.48
SMILES: CC(=O)Nc1cc(C(=O)Nc2cncnc2)ccc1B(O)O